Relaxed molecules: computed positions (pm); atoms in the order of the SMILES, hydrogens last

## O[C@@H](C[C@@H]1CO1)[C@@H](O)C(F)F

Angles: O1–C2–C3 111°, O1–C2–C7 109°, C3–C2–C7 113°, C2–C3–C4 114°, C3–C4–C5 122°, C3–C4–O6 116°, C5–C4–O6 59°, C4–C5–O6 60°, C4–O6–C5 61°, C2–C7–O8 111°, C2–C7–C9 111°, O8–C7–C9 106°, C7–C9–F10 110°, C7–C9–F11 109°, F10–C9–F11 107°

C2 [C@@H]: H13, C3, C7 clockwise seen from O1
C7 [C@@H]: H19, O8, C9 clockwise seen from C2

| atom | x (pm) | y (pm) | z (pm) |
| --- | --- | --- | --- |
| O1 | 197.2 | -52.0 | -15.0 |
| C2 | 92.8 | 5.8 | 61.3 |
| C3 | 42.4 | 135.2 | -2.8 |
| C4 | -16.5 | 117.6 | -139.4 |
| C5 | -129.3 | 198.0 | -185.7 |
| O6 | -149.7 | 62.4 | -144.0 |
| C7 | -17.4 | -98.5 | 82.7 |
| O8 | -43.6 | -168.6 | -37.4 |
| C9 | 26.3 | -203.8 | 182.3 |
| F10 | -76.2 | -288.3 | 207.9 |
| F11 | 58.8 | -143.9 | 300.1 |
| H12 | 154.4 | -112.1 | -77.1 |
| H13 | 135.1 | 31.6 | 158.3 |
| H14 | 127.6 | 203.1 | -10.6 |
| H15 | -31.7 | 181.7 | 62.6 |
| H16 | 49.2 | 75.9 | -214.9 |
| H17 | -143.3 | 215.0 | -291.5 |
| H18 | -171.8 | 272.1 | -119.3 |
| H19 | -107.7 | -51.4 | 122.2 |
| H20 | -108.2 | -117.9 | -87.9 |
| H21 | 111.6 | -262.0 | 148.0 |

## C#CC[C@H]1C=C[C@@H]([C@@H]2CO2)C=C1

Double bonds: C5=C6, C11=C12
Triple bond: C1#C2

Angles: C1–C2–C3 178°, C2–C3–C4 113°, C3–C4–C5 111°, C3–C4–C12 110°, C5–C4–C12 112°, C4–C5–C6 124°, C5–C6–C7 124°, C6–C7–C8 110°, C6–C7–C11 112°, C8–C7–C11 110°, C7–C8–C9 121°, C7–C8–O10 116°, C9–C8–O10 59°, C8–C9–O10 59°, C8–O10–C9 61°, C7–C11–C12 124°, C4–C12–C11 124°

C7 [C@@H]: H19, C8, C11 clockwise seen from C6

| atom | x (pm) | y (pm) | z (pm) |
| --- | --- | --- | --- |
| C1 | 297.4 | -342.9 | -28.5 |
| C2 | 268.0 | -227.1 | -44.2 |
| C3 | 228.8 | -87.9 | -65.0 |
| C4 | 85.4 | -74.1 | -120.7 |
| C5 | -14.9 | -131.4 | -25.2 |
| C6 | -114.7 | -61.3 | 28.6 |
| C7 | -139.4 | 83.9 | 0.5 |
| C8 | -132.6 | 163.5 | 128.9 |
| C9 | -252.3 | 191.2 | 207.9 |
| O10 | -193.6 | 292.5 | 125.4 |
| C11 | -42.6 | 139.8 | -99.3 |
| C12 | 57.2 | 69.5 | -152.8 |
| H13 | 324.5 | -444.6 | -14.4 |
| H14 | 298.7 | -41.1 | -134.6 |
| H15 | 235.5 | -33.4 | 29.2 |
| H16 | 82.5 | -132.5 | -213.4 |
| H17 | -2.9 | -236.0 | 0.4 |
| H18 | -182.9 | -109.9 | 97.5 |
| H19 | -241.3 | 96.9 | -37.6 |
| H20 | -36.7 | 161.3 | 179.6 |
| H21 | -244.0 | 208.6 | 314.4 |
| H22 | -347.8 | 154.0 | 172.9 |
| H23 | -56.0 | 243.8 | -126.2 |
| H24 | 124.0 | 117.3 | -223.5 |

## COC(=O)C1=C[C@@H]1[Si](C)(C)C

Double bonds: C3=O4, C5=C6

Angles: C1–O2–C3 114°, O2–C3–O4 124°, O2–C3–C5 112°, O4–C3–C5 124°, C3–C5–C6 151°, C3–C5–C7 143°, C6–C5–C7 65°, C5–C6–C7 64°, C5–C7–C6 50°, C5–C7–Si8 121°, C6–C7–Si8 122°, C7–Si8–C9 109°, C7–Si8–C10 108°, C7–Si8–C11 110°, C9–Si8–C10 110°, C9–Si8–C11 110°, C10–Si8–C11 110°

| atom | x (pm) | y (pm) | z (pm) |
| --- | --- | --- | --- |
| C1 | 87.8 | -437.2 | -37.2 |
| O2 | 7.6 | -326.8 | -80.6 |
| C3 | 2.4 | -225.3 | 6.7 |
| O4 | 58.8 | -224.6 | 113.4 |
| C5 | -78.7 | -115.0 | -43.2 |
| C6 | -136.9 | -53.0 | -140.7 |
| C7 | -134.4 | 21.3 | -7.0 |
| Si8 | -19.6 | 165.5 | 24.9 |
| C9 | 21.4 | 169.6 | 206.9 |
| C10 | 135.1 | 138.2 | -76.0 |
| C11 | -103.0 | 325.1 | -25.5 |
| H12 | 190.3 | -405.2 | -20.6 |
| H13 | 82.6 | -510.0 | -117.3 |
| H14 | 48.0 | -478.6 | 55.1 |
| H15 | -164.4 | -48.0 | -244.3 |
| H16 | -228.2 | 19.6 | 48.9 |
| H17 | 68.6 | 76.0 | 236.9 |
| H18 | 89.3 | 251.6 | 230.7 |
| H19 | -68.7 | 182.5 | 267.2 |
| H20 | 112.9 | 131.6 | -182.6 |
| H21 | 185.0 | 45.8 | -46.4 |
| H22 | 205.7 | 220.3 | -61.7 |
| H23 | -127.6 | 325.1 | -131.8 |
| H24 | -38.5 | 411.0 | -6.0 |
| H25 | -195.6 | 340.1 | 30.1 |